Calculated vibrations (isolated molecules, harmonic)

COC(=O)[C@]1(Br)[C@H](N)OC[C@@H]1OC(F)(F)F, C7H9BrF3NO4

Vibrational wavenumbers, cm⁻¹: 41, 53, 53, 70, 85, 115, 128, 150, 165, 177, 208, 224, 238, 299, 310, 318, 354, 382, 453, 471, 491, 534, 610, 632, 670, 710, 759, 795, 818, 837, 882, 886, 942, 958, 989, 1018, 1074, 1096, 1119, 1143, 1185, 1194, 1196, 1224, 1238, 1250, 1277, 1284, 1311, 1328, 1348, 1387, 1410, 1447, 1480, 1497, 1506, 1519, 1670, 1802, 3068, 3069, 3127, 3128, 3145, 3152, 3188, 3526, 3617
Zero-point energy: 111.3 kcal/mol
Entropy at 298.15 K (vibrations below 60 cm^-1 counted as 60): 543.2 J/(mol K)
Rotational constants (GHz): 0.564, 0.319, 0.278

COC(=O)[C@@]1(Br)[C@H](OC(F)(F)F)CO[C@H]1N, C7H9BrF3NO4

Vibrational wavenumbers, cm⁻¹: 36, 43, 45, 66, 115, 129, 143, 169, 170, 194, 227, 237, 254, 299, 322, 365, 377, 409, 442, 453, 511, 531, 573, 635, 663, 681, 695, 749, 805, 825, 898, 932, 954, 972, 994, 1071, 1104, 1108, 1151, 1164, 1185, 1196, 1203, 1225, 1231, 1270, 1277, 1318, 1324, 1338, 1349, 1374, 1431, 1449, 1481, 1498, 1504, 1523, 1664, 1771, 3024, 3071, 3075, 3107, 3146, 3157, 3190, 3521, 3618
Zero-point energy: 111.6 kcal/mol
Entropy at 298.15 K (vibrations below 60 cm^-1 counted as 60): 533.5 J/(mol K)
Rotational constants (GHz): 0.508, 0.362, 0.343

CC(C)[C@H]1CN(O)CCO1, C7H15NO2

Vibrational wavenumbers, cm⁻¹: 58, 115, 165, 187, 224, 239, 273, 299, 316, 363, 385, 427, 445, 464, 476, 540, 623, 835, 854, 894, 928, 936, 970, 978, 996, 1008, 1073, 1110, 1129, 1150, 1167, 1189, 1211, 1211, 1252, 1272, 1294, 1320, 1346, 1358, 1370, 1380, 1388, 1405, 1417, 1418, 1425, 1492, 1496, 1499, 1501, 1510, 1514, 1524, 2962, 2988, 2999, 3009, 3029, 3031, 3037, 3100, 3102, 3107, 3114, 3117, 3126, 3142, 3831
Zero-point energy: 140.3 kcal/mol
Entropy at 298.15 K (vibrations below 60 cm^-1 counted as 60): 415.4 J/(mol K)
Rotational constants (GHz): 2.305, 0.893, 0.677

FC(F)[C@]12CSCC[C@@H]1CSC2, C8H12F2S2

Vibrational wavenumbers, cm⁻¹: 63, 94, 130, 158, 212, 249, 267, 285, 311, 329, 377, 418, 486, 515, 522, 604, 628, 683, 726, 755, 768, 805, 835, 863, 911, 920, 965, 1010, 1057, 1085, 1095, 1101, 1125, 1133, 1145, 1163, 1171, 1203, 1228, 1255, 1276, 1292, 1317, 1334, 1344, 1375, 1397, 1405, 1432, 1470, 1475, 1497, 1498, 1504, 2994, 3033, 3039, 3048, 3067, 3075, 3080, 3110, 3121, 3130, 3131, 3140
Zero-point energy: 121.9 kcal/mol
Entropy at 298.15 K (vibrations below 60 cm^-1 counted as 60): 434.4 J/(mol K)
Rotational constants (GHz): 1.073, 0.625, 0.512

CC(=O)O[C@H](CCC(=O)O)P(C)C, C8H15O4P

Vibrational wavenumbers, cm⁻¹: 40, 58, 60, 80, 90, 107, 115, 133, 169, 180, 201, 223, 228, 258, 279, 298, 358, 422, 468, 511, 517, 604, 609, 637, 654, 688, 732, 777, 797, 835, 871, 887, 911, 946, 964, 974, 1019, 1054, 1070, 1072, 1104, 1168, 1204, 1268, 1279, 1288, 1314, 1327, 1328, 1364, 1401, 1409, 1438, 1460, 1465, 1469, 1473, 1478, 1481, 1484, 1488, 1786, 1811, 3033, 3037, 3044, 3052, 3060, 3062, 3098, 3112, 3125, 3125, 3126, 3131, 3140, 3178, 3775
Zero-point energy: 143.4 kcal/mol
Entropy at 298.15 K (vibrations below 60 cm^-1 counted as 60): 534.4 J/(mol K)
Rotational constants (GHz): 1.104, 0.468, 0.396

N#CCC(=O)OCCCl, C5H6ClNO2

Vibrational wavenumbers, cm⁻¹: 26, 50, 75, 119, 162, 232, 310, 342, 395, 433, 503, 590, 692, 729, 852, 915, 960, 969, 990, 1061, 1099, 1216, 1236, 1238, 1300, 1347, 1378, 1428, 1453, 1486, 1488, 1818, 2314, 3078, 3081, 3101, 3124, 3154, 3172
Zero-point energy: 68.5 kcal/mol
Entropy at 298.15 K (vibrations below 60 cm^-1 counted as 60): 412.0 J/(mol K)
Rotational constants (GHz): 3.296, 0.595, 0.565